## Bond dissociation enthalpy by substituent, computed (isolated molecules, 298.15 K, ±2 kJ/mol)

substituent: molecule | product | bond dissociation enthalpy (kJ/mol)
nitro: COP(=O)(CC(=O)OC[N+](=O)[O-])OC | COP(=O)([CH]C(=O)OC[N+](=O)[O-])OC + [H] | 411
isopropyl: COP(=O)(CC(=O)OCC(C)C)OC | COP(=O)([CH]C(=O)OCC(C)C)OC + [H] | 411
chloro: COP(=O)(CC(=O)OCCl)OC | COP(=O)([CH]C(=O)OCCl)OC + [H] | 410
dimethylamino: COP(=O)(CC(=O)OCN(C)C)OC | COP(=O)([CH]C(=O)OCN(C)C)OC + [H] | 416
trifluoromethyl: COP(=O)(CC(=O)OCC(F)(F)F)OC | COP(=O)([CH]C(=O)OCC(F)(F)F)OC + [H] | 410
H: COC(=O)CP(=O)(OC)OC | COC(=O)[CH]P(=O)(OC)OC + [H] | 417
methoxy: COCOC(=O)CP(=O)(OC)OC | COCOC(=O)[CH]P(=O)(OC)OC + [H] | 414
ethyl: CCCOC(=O)CP(=O)(OC)OC | CCCOC(=O)[CH]P(=O)(OC)OC + [H] | 415

carboxymethyl: O=C(O)CC(=O)CCC(=O)OC(F)(F)F | O=[C]CC(=O)O + [CH2]CC(=O)OC(F)(F)F | 363
methylthio: CSC(=O)CCC(=O)OC(F)(F)F | CS[C]=O + [CH2]CC(=O)OC(F)(F)F | 350
acetamido: CC(=O)NC(=O)CCC(=O)OC(F)(F)F | CC(=O)N[C]=O + [CH2]CC(=O)OC(F)(F)F | 370
trimethylsilyl: C[Si](C)(C)C(=O)CCC(=O)OC(F)(F)F | C[Si](C)(C)[C]=O + [CH2]CC(=O)OC(F)(F)F | 319
cyano: N#CC(=O)CCC(=O)OC(F)(F)F | N#C[C]=O + [CH2]CC(=O)OC(F)(F)F | 366
H: O=CCCC(=O)OC(F)(F)F | [CH]=O + [CH2]CC(=O)OC(F)(F)F | 353

acetamido: CC(=O)Nc1cccc(Br)c1 | CC(=O)Nc1[c]c(Br)ccc1 + [H] | 478
methyl: Cc1cccc(Br)c1 | Cc1[c]c(Br)ccc1 + [H] | 476
carboxy: O=C(O)c1cccc(Br)c1 | O=C(O)c1[c]c(Br)ccc1 + [H] | 482
methylsulfonyl: CS(=O)(=O)c1cccc(Br)c1 | CS(=O)(=O)c1[c]c(Br)ccc1 + [H] | 484
chloro: Clc1cccc(Br)c1 | Clc1[c]c(Br)ccc1 + [H] | 485
cyano: N#Cc1cccc(Br)c1 | N#Cc1[c]c(Br)ccc1 + [H] | 485
bromo: Brc1cccc(Br)c1 | Brc1[c]c(Br)ccc1 + [H] | 483
isopropyl: CC(C)c1cccc(Br)c1 | CC(C)c1[c]c(Br)ccc1 + [H] | 474
ethynyl: C#Cc1cccc(Br)c1 | C#Cc1[c]c(Br)ccc1 + [H] | 482
methoxycarbonyl: COC(=O)c1cccc(Br)c1 | COC(=O)c1[c]c(Br)ccc1 + [H] | 481
aminomethyl: NCc1cccc(Br)c1 | NCc1[c]c(Br)ccc1 + [H] | 476
tert-butyl: CC(C)(C)c1cccc(Br)c1 | CC(C)(C)c1[c]c(Br)ccc1 + [H] | 471
carbamoyl: NC(=O)c1cccc(Br)c1 | NC(=O)c1[c]c(Br)ccc1 + [H] | 469
hydroxymethyl: OCc1cccc(Br)c1 | OCc1[c]c(Br)ccc1 + [H] | 477
benzyl: Brc1cccc(Cc2ccccc2)c1 | Brc1[c]c(Cc2ccccc2)ccc1 + [H] | 477
trifluoromethyl: FC(F)(F)c1cccc(Br)c1 | FC(F)(F)c1[c]c(Br)ccc1 + [H] | 483
phenyl: Brc1cccc(-c2ccccc2)c1 | Brc1[c]c(-c2ccccc2)ccc1 + [H] | 476
cyclopropyl: Brc1cccc(C2CC2)c1 | Brc1[c]c(C2CC2)ccc1 + [H] | 474
acetyl: CC(=O)c1cccc(Br)c1 | CC(=O)c1[c]c(Br)ccc1 + [H] | 473
hydroxy: Oc1cccc(Br)c1 | Oc1[c]c(Br)ccc1 + [H] | 480